Reaction enthalpies from bond strengths (calculated, gas phase, 298.15 K, bond dissociation enthalpies in kJ/mol, ±2 kJ/mol)

CC(=O)c1cscc1C(C)=O + ClCl -> Cl + CC(=O)c1csc(Cl)c1C(C)=O: ΔH -102.4 kJ/mol
  broken: H-C in CC(=O)c1cscc1C(C)=O 488.6, Cl-Cl in ClCl 242.0
  formed: H-Cl in Cl 431.1, C-Cl in CC(=O)c1csc(Cl)c1C(C)=O 401.9